Proton affinities of CS(=O)(=O)c1cccc2cc(O)[nH]c12, computed (isolated molecules, 298.15 K, from a machine-learned potential, ±2 kJ/mol)

| ion formed | atom | proton affinity (kJ/mol) |
| --- | --- | --- |
| CS(=O)(=[OH+])c1cccc2cc(O)[nH]c12 | O | 838 |
| CS(=O)(=O)c1cccc2cc([OH2+])[nH]c12 | O | 702 |